**Computed geometry and vibrations (isolated molecules, Å, at the energy minimum)**

C=C/C=C(/C(=O)C1CC1)C1CCC1, C12H16O

Vibrational wavenumbers, cm⁻¹: 35, 49, 64, 93, 121, 150, 173, 192, 256, 267, 286, 322, 339, 379, 458, 537, 620, 675, 692, 753, 767, 788, 803, 837, 850, 898, 911, 929, 933, 942, 947, 960, 974, 992, 1022, 1056, 1061, 1084, 1094, 1111, 1133, 1136, 1168, 1205, 1216, 1225, 1245, 1250, 1260, 1265, 1277, 1284, 1327, 1335, 1389, 1433, 1460, 1462, 1484, 1491, 1499, 1518, 1630, 1683, 1707, 3048, 3054, 3061, 3068, 3112, 3128, 3146, 3147, 3150, 3154, 3155, 3211, 3212, 3244, 3245, 3258
Zero-point energy: 657.3 kJ/mol
Entropy at 298.15 K (vibrations below 60 cm^-1 counted as 60): 478.9 J/(mol K)
Rotational constants (GHz): 0.949, 0.590, 0.388

29
C=C/C=C(/C(=O)C1CC1)C1CCC1
H 4.04 1.13 0.46
H 1.41 -2.20 -1.40
H 1.58 2.68 -0.06
O -1.04 2.03 -0.23
C -0.34 -1.40 -0.38
H 1.67 1.43 1.20
H 2.97 -0.68 -1.58
C -3.57 0.88 0.73
H -2.46 2.49 1.74
C -2.16 0.42 1.06
H -3.15 1.22 2.88
C 3.25 1.16 -0.29
C 2.60 -0.18 -0.68
H -2.06 -0.55 1.52
H -0.93 -4.00 -0.60
C -1.08 0.88 0.15
H 2.61 -0.88 0.15
H -3.66 1.48 -0.17
C 1.24 0.56 -0.76
H 3.61 1.70 -1.16
C -2.85 1.49 1.88
C 1.86 1.66 0.14
H 0.62 -4.50 -1.47
C -0.03 -0.08 -0.30
H -1.31 -1.71 -0.01
H 1.10 0.98 -1.76
H -4.37 0.19 0.92
C 0.45 -2.45 -0.97
C 0.02 -3.72 -1.01

C=C/C=C(/C(=O)C1CC1)[Si](C)(C)C, C11H18OSi

Vibrational wavenumbers, cm⁻¹: 27, 40, 56, 91, 115, 128, 152, 159, 167, 176, 190, 204, 223, 236, 262, 269, 278, 312, 358, 366, 485, 610, 658, 668, 686, 693, 699, 708, 749, 764, 790, 798, 832, 844, 866, 870, 878, 903, 936, 951, 959, 977, 1022, 1058, 1094, 1112, 1133, 1164, 1217, 1224, 1243, 1282, 1285, 1292, 1324, 1352, 1422, 1450, 1456, 1460, 1465, 1466, 1468, 1478, 1485, 1497, 1605, 1670, 1697, 3026, 3028, 3028, 3102, 3104, 3106, 3113, 3118, 3132, 3135, 3147, 3150, 3153, 3211, 3219, 3244, 3246, 3257
Zero-point energy: 682.3 kJ/mol
Entropy at 298.15 K (vibrations below 60 cm^-1 counted as 60): 542.3 J/(mol K)
Rotational constants (GHz): 0.790, 0.531, 0.368

31
C=C/C=C(/C(=O)C1CC1)[Si](C)(C)C
C 1.27 -2.64 -0.47
C -0.54 2.08 -1.42
H -2.23 0.74 -0.05
H -3.94 -1.11 2.64
H 0.35 -3.23 -0.44
H 1.29 2.75 -2.45
H 0.21 4.12 -1.88
H -1.59 -1.41 2.08
H 1.82 -2.11 2.78
H 2.95 0.18 -0.38
C 0.87 -1.73 2.41
C -0.28 -0.03 0.03
H -4.10 0.16 1.30
H 3.52 -0.73 1.02
C -0.84 2.44 -2.86
C 2.70 -0.14 0.63
H -1.73 3.02 -3.05
H 2.60 0.75 1.26
C 0.09 0.76 -1.17
O 0.92 0.32 -1.96
C -1.56 0.06 0.46
H 0.15 -2.54 2.49
C -3.48 -0.54 1.84
H 1.45 -2.33 -1.49
C 0.31 3.09 -2.18
Si 1.13 -1.15 0.65
C -2.19 -0.70 1.53
H 0.56 -0.92 3.07
H -0.61 1.66 -3.58
H 2.09 -3.28 -0.15
H -1.19 2.48 -0.66